Effects of one substituent (computed, isolated molecules, 298.15 K, from a machine-learned potential, ±0.02 eV)

**Bond dissociation enthalpy**

substituent,molecule,product,bond dissociation enthalpy (eV)
aminomethyl,CN(C[Si](C)(C)C)C(=O)CCN,C[N]C[Si](C)(C)C + NCC[C]=O,3.842
allyl,C=CCCC(=O)N(C)C[Si](C)(C)C,C=CCC[C]=O + C[N]C[Si](C)(C)C,3.801
mercapto,CN(C[Si](C)(C)C)C(=O)CS,C[N]C[Si](C)(C)C + O=[C]CS,3.834
dimethylamino,CN(C)CC(=O)N(C)C[Si](C)(C)C,CN(C)C[C]=O + C[N]C[Si](C)(C)C,3.767
amino,CN(C[Si](C)(C)C)C(=O)CN,C[N]C[Si](C)(C)C + NC[C]=O,3.778
H,CC(=O)N(C)C[Si](C)(C)C,C[C]=O + C[N]C[Si](C)(C)C,3.782

**Deprotonation enthalpy**

substituent,molecule,product,deprotonation enthalpy (eV)
propynyl,C#CCC(CN)CC#CC,C#CCC(C[NH-])CC#CC,16.860
dimethylphosphino,C#CCC(CN)CP(C)C,C#CCC(C[NH-])CP(C)C,16.857
cyclopropyl,C#CCC(CN)CC1CC1,C#CCC(C[NH-])CC1CC1,16.901
H,C#CCC(C)CN,C#CCC(C)C[NH-],16.929
4-methylphenyl,C#CCC(CN)Cc1ccc(C)cc1,C#CCC(C[NH-])Cc1ccc(C)cc1,16.737
benzyl,C#CCC(CN)CCc1ccccc1,C#CCC(C[NH-])CCc1ccccc1,16.725

**Proton affinity**

substituent,molecule,product,proton affinity (eV)
tert-butyl,CC(C)(C)CNCCN,CC(C)(C)C[NH2+]CCN,10.297
methoxy,COCNCCN,COC[NH2+]CCN,9.958
mercapto,NCCNCS,NCC[NH2+]CS,9.865
nitro,NCCNC[N+](=O)[O-],NCC[NH2+]C[N+](=O)[O-],9.288
benzyl,NCCNCCc1ccccc1,NCC[NH2+]CCc1ccccc1,10.362
fluoro,NCCNCF,NCC[NH2+]CF,9.464
acetamido,CC(=O)NCNCCN,CC(=O)NC[NH2+]CCN,10.245
bromo,NCCNCBr,NCC[NH2+]CBr,9.449
methoxycarbonyl,COC(=O)CNCCN,COC(=O)C[NH2+]CCN,10.101
amino,NCCNCN,NCC[NH2+]CN,10.216
hydroxymethyl,NCCNCCO,NCC[NH2+]CCO,10.255
chloro,NCCNCCl,NCC[NH2+]CCl,9.559
methylsulfonyl,CS(=O)(=O)CNCCN,CS(=O)(=O)C[NH2+]CCN,9.696
cyano,N#CCNCCN,N#CC[NH2+]CCN,9.471
H,CNCCN,C[NH2+]CCN,10.092
ethynyl,C#CCNCCN,C#CC[NH2+]CCN,9.946
acetoxy,CC(=O)OCNCCN,CC(=O)OC[NH2+]CCN,9.916
cyclopropyl,NCCNCC1CC1,NCC[NH2+]CC1CC1,10.269
dimethylamino,CN(C)CNCCN,CN(C)C[NH2+]CCN,10.183
trifluoromethyl,NCCNCC(F)(F)F,NCC[NH2+]CC(F)(F)F,9.614